# Bonds broken and formed, computed (isolated molecules, 298.15 K, bond dissociation enthalpies in kJ/mol, from a machine-learned potential, ±2 kJ/mol)

C1=CC(c2ccccc2)C=CN1 + [H][H] -> C1=CNC=CC1 + c1ccccc1: ΔH -19.9 kJ/mol
  broken: C-C in C1=CC(c2ccccc2)C=CN1 313.2, H-H in [H][H] 435.4
  formed: C-H in C1=CNC=CC1 297.5, C-H in c1ccccc1 471.0